Enthalpies of homolysis (computed, isolated molecules, 298.15 K, some bonds left out, from a machine-learned potential, ±0.5 kcal/mol)

**CC(=O)NC(C)(O)C#N**

bond: radicals formed | enthalpy of homolysis (kcal/mol)
- O-H: CC(=O)NC(C)([O])C#N + [H] | 113.4
- C-C: C[C](O)NC(C)=O + [C]#N | 107.2
- C-H: [CH2]C(O)(C#N)NC(C)=O + [H] | 105.1
- C-H: [CH2]C(=O)NC(C)(O)C#N + [H] | 98.6
- C-N: C[C]=O + CC([NH])(O)C#N | 98.0
- C-C: [CH3] + CC(O)(C#N)N[C]=O | 91.2
- C-O: C[C](C#N)NC(C)=O + [OH] | 85.9
- C-N: CC([NH])=O + C[C](O)C#N | 85.5
- C-C: CC(=O)N[C](O)C#N + [CH3] | 76.8

**CC(C)C(C)(O)C#N**

- C-C: C[C](O)C(C)C + [C]#N | 114.1
- O-H: CC(C)C(C)([O])C#N + [H] | 107.2
- C-H: [CH2]C(O)(C#N)C(C)C + [H] | 102.8
- C-H: [CH2]C(C)C(C)(O)C#N + [H] | 101.3
- C-H: C[C](C)C(C)(O)C#N + [H] | 97.7
- C-C: [CH3] + C[CH]C(C)(O)C#N | 89.4
- C-O: C[C](C#N)C(C)C + [OH] | 85.1
- C-C: CC(C)[C](O)C#N + [CH3] | 77.8
- C-C: C[CH]C + C[C](O)C#N | 75.7